# Electron affinities of radicals (calculated, isolated molecules, 298.15 K, ±2 kJ/mol)

radical: anion, electron affinity (kJ/mol)
[NH]CCCCCCF: [NH-]CCCCCCF, 87.5
[NH]CC1CCC(=O)C(C=O)C1: [NH-]CC1CCC(=O)C(C=O)C1, 118.6
CC(=O)[C]1CCN(CO)C1: CC(=O)[C-]1CCN(CO)C1, 163.2
CP(C)C1=C[C](S(C)=O)C1: CP(C)C1=C[C-](S(C)=O)C1, 163.9
C#CC1C[C](C(N)=O)OC1=O: C#CC1C[C-](C(N)=O)OC1=O, 176.4
CC(=O)NC1CCCC(C=O)[N]1: CC(=O)NC1CCCC(C=O)[N-]1, 177.2
CS(=O)(=O)[C](O)C1CCCCC1Oc1cncc(C(N)=O)c1: CS(=O)(=O)[C-](O)C1CCCCC1Oc1cncc(C(N)=O)c1, 177.7
[CH2]S(=O)C1C=C(P(C)C)C1: [CH2-]S(=O)C1C=C(P(C)C)C1, 178.0
[CH2]C(=O)NC1CCCC(C=O)N1: [CH2-]C(=O)NC1CCCC(C=O)N1, 187.7
NCC1C[CH]C(=O)C(C=O)C1: NCC1C[CH-]C(=O)C(C=O)C1, 203.6
[CH2]C(=O)C1CCN(CO)C1: [CH2-]C(=O)C1CCN(CO)C1, 203.7
[CH2]C(=O)Nc1cccc(NC(=O)CC#N)c1: [CH2-]C(=O)Nc1cccc(NC(=O)CC#N)c1, 207.8
O=C[C]1CCC(C(F)(F)F)C(F)C1: O=C[C-]1CCC(C(F)(F)F)C(F)C1, 211.1
CC(=O)C1CCN(C[O])C1: CC(=O)C1CCN(C[O-])C1, 223.8
O=C([CH]Cc1ccccc1)c1cccc(Br)c1: O=C([CH-]Cc1ccccc1)c1cccc(Br)c1, 231.2
C#C[C]1CC(C(N)=O)OC1=O: C#C[C-]1CC(C(N)=O)OC1=O, 233.4
NCC1CCC(=O)[C](C=O)C1: NCC1CCC(=O)[C-](C=O)C1, 260.9
CC(=O)[N]c1cccc(NC(=O)CC#N)c1: CC(=O)[N-]c1cccc(NC(=O)CC#N)c1, 287.9
CC(=O)Nc1cccc(NC(=O)[CH]C#N)c1: CC(=O)Nc1cccc(NC(=O)[CH-]C#N)c1, 297.6
[CH2]S(=O)(=O)C(O)C1CCCCC1Oc1cncc(C(N)=O)c1: [CH2-]S(=O)(=O)C(O)C1CCCCC1Oc1cncc(C(N)=O)c1, 297.9
CC(=O)[N]C1CCCC(C=O)N1: CC(=O)[N-]C1CCCC(C=O)N1, 302.1
[NH]S(=O)(=O)c1c[nH]cn1: [NH-]S(=O)(=O)c1c[nH]cn1, 305.2
CS(=O)(=O)C(O)C1CCCCC1Oc1cncc(C([NH])=O)c1: CS(=O)(=O)C(O)C1CCCCC1Oc1cncc(C([NH-])=O)c1, 324.0
CC(=O)Nc1cccc([N]C(=O)CC#N)c1: CC(=O)Nc1cccc([N-]C(=O)CC#N)c1, 326.2
[C]#CC1CC(C(N)=O)OC1=O: [C-]#CC1CC(C(N)=O)OC1=O, 343.5
NS(=O)(=O)C1=C[N]C=N1: NS(=O)(=O)c1c[n-]cn1, 351.5
C#CC1CC(C([NH])=O)OC1=O: C#CC1CC(C([NH-])=O)OC1=O, 353.9